# Calculated bond dissociation enthalpies of CS(=O)(=O)CC(O)CCc1ccccc1 (gas phase, 298.15 K, ±3 kJ/mol)

bond: radicals formed; bond dissociation enthalpy (kJ/mol)
- C-S: methyl radical, [CH3] + O=[S](=O)CC(O)CCc1ccccc1; 303
- C-S: C[S](=O)=O + [CH2]C(O)CCc1ccccc1; 312
- C-C: [CH2]S(C)(=O)=O + O[CH]CCc1ccccc1; 385
- C-O: CS(=O)(=O)C[CH]CCc1ccccc1 + hydroxyl radical, [OH]; 393
- C-C: CS(=O)(=O)C[CH]O + [CH2]Cc1ccccc1; 358
- C-C: [CH2]C(O)CS(C)(=O)=O + benzyl radical, [CH2]c1ccccc1; 334
- C-C: [CH2]CC(O)CS(C)(=O)=O + phenyl radical, [c]1ccccc1; 432
- C-H: [CH2]S(=O)(=O)CC(O)CCc1ccccc1 + hydrogen atom, [H]; 439
- C-H: CS(=O)(=O)[CH]C(O)CCc1ccccc1 + hydrogen atom, [H]; 423
- C-H: CS(=O)(=O)C[C](O)CCc1ccccc1 + hydrogen atom, [H]; 379
- O-H: CS(=O)(=O)CC([O])CCc1ccccc1 + hydrogen atom, [H]; 452
- C-H: CS(=O)(=O)CC(O)[CH]Cc1ccccc1 + hydrogen atom, [H]; 415
- C-H: CS(=O)(=O)CC(O)C[CH]c1ccccc1 + hydrogen atom, [H]; 368
- C-H: CS(=O)(=O)CC(O)CCc1[c]cccc1 + hydrogen atom, [H]; 471
- C-H: CS(=O)(=O)CC(O)CCc1c[c]ccc1 + hydrogen atom, [H]; 472
- C-H: CS(=O)(=O)CC(O)CCc1cc[c]cc1 + hydrogen atom, [H]; 470